Conformers, calculated (gas phase, atoms numbered as in the SMILES, hydrogens last, from a machine-learned potential, ±0.004 eV):

C[C@@H](c1cccc(C(C)(C)C)c1)[C@@H]1CCCC[C@H]2NCS[C@@H]12

{"conformer": "1", "shape": "C1-C2-C3-C4 33°; C6-C7-C8-C9 60°; C1-C2-C13-C14 -71°", "energy_above_the_lowest_ev": 0.000}
{"conformer": "2", "shape": "C1-C2-C3-C4 27°; C6-C7-C8-C9 -179°; C1-C2-C13-C14 -79°", "energy_above_the_lowest_ev": 0.012}
{"conformer": "3", "shape": "C1-C2-C3-C4 -148°; C6-C7-C8-C9 -179°; C1-C2-C13-C14 -72°", "energy_above_the_lowest_ev": 0.021}
{"conformer": "4", "shape": "C1-C2-C3-C4 -153°; C6-C7-C8-C9 179°; C1-C2-C13-C14 -79°", "energy_above_the_lowest_ev": 0.034}
{"conformer": "5", "shape": "C1-C2-C3-C4 38°; C6-C7-C8-C9 -2°; C1-C2-C13-C14 -65°", "energy_above_the_lowest_ev": 0.075}

C[C@@H](c1cccc(C(C)(C)C)c1)[C@@H]1CCCC[C@H]2NCS[C@H]12

{"conformer": "1", "shape": "C1-C2-C3-C4 46°; C6-C7-C8-C9 60°; C1-C2-C13-C14 -86°", "energy_above_the_lowest_ev": 0.000}
{"conformer": "2", "shape": "C1-C2-C3-C4 -130°; C6-C7-C8-C9 120°; C1-C2-C13-C14 -89°", "energy_above_the_lowest_ev": 0.012}
{"conformer": "3", "shape": "C1-C2-C3-C4 -128°; C6-C7-C8-C9 180°; C1-C2-C13-C14 -87°", "energy_above_the_lowest_ev": 0.022}
{"conformer": "4", "shape": "C1-C2-C3-C4 63°; C6-C7-C8-C9 178°; C1-C2-C13-C14 -174°", "energy_above_the_lowest_ev": 0.058}
{"conformer": "5", "shape": "C1-C2-C3-C4 64°; C6-C7-C8-C9 0°; C1-C2-C13-C14 -178°", "energy_above_the_lowest_ev": 0.072}

C[C@@H](c1cccc(C(C)(C)C)c1)[C@H]1CCCC[C@@H]2NCS[C@H]12

{"conformer": "1", "shape": "C1-C2-C3-C4 -106°; C6-C7-C8-C9 123°; C1-C2-C13-C14 54°", "energy_above_the_lowest_ev": 0.000}
{"conformer": "2", "shape": "C1-C2-C3-C4 65°; C6-C7-C8-C9 122°; C1-C2-C13-C14 55°", "energy_above_the_lowest_ev": 0.011}
{"conformer": "3", "shape": "C1-C2-C3-C4 22°; C6-C7-C8-C9 180°; C1-C2-C13-C14 -57°", "energy_above_the_lowest_ev": 0.042}
{"conformer": "4", "shape": "C1-C2-C3-C4 -158°; C6-C7-C8-C9 121°; C1-C2-C13-C14 -59°", "energy_above_the_lowest_ev": 0.044}

CCC(C)(C)c1ccc(C#N)cc1

{"conformer": "1", "shape": "C1-C2-C3-C4 -179°; C2-C3-C6-C7 123°", "energy_above_the_lowest_ev": 0.000}
{"conformer": "2", "shape": "C1-C2-C3-C4 -60°; C2-C3-C6-C7 68°", "energy_above_the_lowest_ev": 0.047}
{"conformer": "3", "shape": "C1-C2-C3-C4 -60°; C2-C3-C6-C7 -180°", "energy_above_the_lowest_ev": 0.072}

COc1cccc(C#Cc2ccccc2)c1/C=N/O

{"conformer": "1", "shape": "C1-O2-C3-C4 0°; C7-C16-C17-N18 34°; C17-N18-O19-H32 -177°", "energy_above_the_lowest_ev": 0.000}
{"conformer": "2", "shape": "C1-O2-C3-C4 0°; C7-C16-C17-N18 179°; C17-N18-O19-H32 180°", "energy_above_the_lowest_ev": 0.016}
{"conformer": "3", "shape": "C1-O2-C3-C4 0°; C7-C16-C17-N18 -31°; C17-N18-O19-H32 -180°", "energy_above_the_lowest_ev": 0.032}
{"conformer": "4", "shape": "C1-O2-C3-C4 86°; C7-C16-C17-N18 -155°; C17-N18-O19-H32 179°", "energy_above_the_lowest_ev": 0.085}
{"conformer": "5", "shape": "C1-O2-C3-C4 -95°; C7-C16-C17-N18 34°; C17-N18-O19-H32 -178°", "energy_above_the_lowest_ev": 0.100}

COc1cccc(C#Cc2ccccc2)c1/C=N\O

{"conformer": "1", "shape": "C1-O2-C3-C4 1°; C7-C16-C17-N18 63°; C17-N18-O19-H32 180°", "energy_above_the_lowest_ev": 0.000}
{"conformer": "2", "shape": "C1-O2-C3-C4 4°; C7-C16-C17-N18 -118°; C17-N18-O19-H32 179°", "energy_above_the_lowest_ev": 0.011}